Computed proton affinities of FC(F)C1(Cl)CSCOC1N=Cc1csnn1 (gas phase, 298.15 K, ±0.03 eV)

ion formed: atom; proton affinity (eV)
- FC(F)C1(Cl)CSCOC1[NH+]=Cc1csnn1: N; 9.523
- FC(F)C1(Cl)CSCOC1N=Cc1csn[nH+]1: N; 9.096
- FC(F)C1(Cl)CSCOC1N=Cc1cs[nH+]n1: N; 8.737
- FC(F)C1(Cl)C[SH+]COC1N=Cc1csnn1: S; 8.271